# Isomers, calculated (isolated molecules, 298.15 K)

## C6H13N2OP (±1.9 kJ/mol)

| isomer | ΔH relative to the lowest isomer listed (kJ/mol) |
| --- | --- |
| COC[C@](N)(C#N)P(C)C | 65.7 |
| CC(=O)N[C@H]1N[C@@H]1P(C)C | 35.0 |
| CP(C)[C@](N)(O)CCC#N | 0.0 |
| CP(C)C[C@](O)(C#N)CN | 9.4 |
| CP(C)[C@](N)(C#N)CCO | 24.2 |

## C7H8 (±0.7 kJ/mol)

| isomer | ΔH relative to the lowest isomer listed (kJ/mol) |
| --- | --- |
| C#C[C@H]1C[C@H]1C=C | 0.0 |
| C#C[C@H]1C[C@@H]1C=C | 2.5 |

## C11H9N7O2S (±4 kJ/mol)

| isomer | ΔH relative to the lowest isomer listed (kJ/mol) |
| --- | --- |
| O=C(Nc1nccc2nnnc(CCO)c12)c1nncs1 | 0.0 |
| C=C/C(=C/c1sncc1OCc1nnon1)c1nnc[nH]1 | 254.9 |
| O=C(N[C@H](Nc1cnon1)c1nncs1)c1cccnc1 | 63.6 |

## C11H12N8OS2Si (±1.4 kJ/mol)

| isomer | ΔH relative to the lowest isomer listed (kJ/mol) |
| --- | --- |
| COC[Si@](C)(CC/C(C#N)=N/c1nnsn1)c1snnc1C#N | 2.0 |
| COC[Si@](C)(CC/C(C#N)=N\c1nnsn1)c1snnc1C#N | 0.0 |

## C5H11N3O2 (±0.8 kJ/mol)

| isomer | ΔH relative to the lowest isomer listed (kJ/mol) |
| --- | --- |
| O/N=C/OCC1NCCN1 | 2.0 |
| O/N=C\OCC1NCCN1 | 0.0 |

## C12H9N3O (±1.1 kJ/mol)

| isomer | ΔH relative to the lowest isomer listed (kJ/mol) |
| --- | --- |
| O/N=C\c1ccc(C#Cc2cc[nH]n2)cc1 | 9.3 |
| O/N=C/c1ccc(C#Cc2cc[nH]n2)cc1 | 0.0 |